# Computed bond dissociation enthalpies (gas phase, 298.15 K, from a machine-learned potential, ±0.6 kcal/mol)

## O=S(=O)(NCC1CC1)c1ccccc1

{"bond": "N-S", "radicals_formed": "O=[S](=O)c1ccccc1 + [NH]CC1CC1", "bond_dissociation_enthalpy_kcal_per_mol": 74.9}
{"bond": "C-N", "radicals_formed": "[NH]S(=O)(=O)c1ccccc1 + [CH2]C1CC1", "bond_dissociation_enthalpy_kcal_per_mol": 87.7}
{"bond": "C-C", "radicals_formed": "[CH2]NS(=O)(=O)c1ccccc1 + [CH]1CC1", "bond_dissociation_enthalpy_kcal_per_mol": 95.1}
{"bond": "C-S", "radicals_formed": "O=[S](=O)NCC1CC1 + phenyl radical ([c]1ccccc1)", "bond_dissociation_enthalpy_kcal_per_mol": 85.1}
{"bond": "N-H", "radicals_formed": "O=S(=O)([N]CC1CC1)c1ccccc1 + hydrogen atom ([H])", "bond_dissociation_enthalpy_kcal_per_mol": 101.6}
{"bond": "C-H", "radicals_formed": "O=S(=O)(N[CH]C1CC1)c1ccccc1 + hydrogen atom ([H])", "bond_dissociation_enthalpy_kcal_per_mol": 93.6}
{"bond": "C-H", "radicals_formed": "O=S(=O)(NC[C]1CC1)c1ccccc1 + hydrogen atom ([H])", "bond_dissociation_enthalpy_kcal_per_mol": 107.7}
{"bond": "C-H", "radicals_formed": "O=S(=O)(NCC1[CH]C1)c1ccccc1 + hydrogen atom ([H])", "bond_dissociation_enthalpy_kcal_per_mol": 109.1}
{"bond": "C-H", "radicals_formed": "O=S(=O)(NCC1CC1)c1[c]cccc1 + hydrogen atom ([H])", "bond_dissociation_enthalpy_kcal_per_mol": 114.3}
{"bond": "C-H", "radicals_formed": "O=S(=O)(NCC1CC1)c1c[c]ccc1 + hydrogen atom ([H])", "bond_dissociation_enthalpy_kcal_per_mol": 113.1}
{"bond": "C-H", "radicals_formed": "O=S(=O)(NCC1CC1)c1cc[c]cc1 + hydrogen atom ([H])", "bond_dissociation_enthalpy_kcal_per_mol": 113.0}

## c1cc(COC2CCCCC2)ncn1

{"bond": "C-C", "radicals_formed": "[c]1ccncn1 + [CH2]OC1CCCCC1", "bond_dissociation_enthalpy_kcal_per_mol": 96.0}
{"bond": "C-O", "radicals_formed": "[CH2]c1ccncn1 + [O]C1CCCCC1", "bond_dissociation_enthalpy_kcal_per_mol": 75.8}
{"bond": "C-O", "radicals_formed": "[O]Cc1ccncn1 + [CH]1CCCCC1", "bond_dissociation_enthalpy_kcal_per_mol": 87.6}
{"bond": "C-H", "radicals_formed": "[c]1cc(COC2CCCCC2)ncn1 + hydrogen atom ([H])", "bond_dissociation_enthalpy_kcal_per_mol": 106.7}
{"bond": "C-H", "radicals_formed": "[c]1cncnc1COC1CCCCC1 + hydrogen atom ([H])", "bond_dissociation_enthalpy_kcal_per_mol": 115.2}
{"bond": "C-H", "radicals_formed": "[CH](OC1CCCCC1)c1ccncn1 + hydrogen atom ([H])", "bond_dissociation_enthalpy_kcal_per_mol": 82.1}
{"bond": "C-H", "radicals_formed": "c1cc(CO[C]2CCCCC2)ncn1 + hydrogen atom ([H])", "bond_dissociation_enthalpy_kcal_per_mol": 95.5}
{"bond": "C-H", "radicals_formed": "[CH]1CCCCC1OCc1ccncn1 + hydrogen atom ([H])", "bond_dissociation_enthalpy_kcal_per_mol": 100.2}
{"bond": "C-H", "radicals_formed": "[CH]1CCCC(OCc2ccncn2)C1 + hydrogen atom ([H])", "bond_dissociation_enthalpy_kcal_per_mol": 98.9}
{"bond": "C-H", "radicals_formed": "[CH]1CCC(OCc2ccncn2)CC1 + hydrogen atom ([H])", "bond_dissociation_enthalpy_kcal_per_mol": 99.3}
{"bond": "C-H", "radicals_formed": "[c]1nccc(COC2CCCCC2)n1 + hydrogen atom ([H])", "bond_dissociation_enthalpy_kcal_per_mol": 108.6}

## N#Cc1cc(N)n[nH]1

{"bond": "C-C", "radicals_formed": "[C]#N + Nc1c[c][nH]n1", "bond_dissociation_enthalpy_kcal_per_mol": 138.1}
{"bond": "C-N", "radicals_formed": "N#Cc1c[c]n[nH]1 + amino radical ([NH2])", "bond_dissociation_enthalpy_kcal_per_mol": 110.5}
{"bond": "C-H", "radicals_formed": "N#Cc1[c]c(N)n[nH]1 + hydrogen atom ([H])", "bond_dissociation_enthalpy_kcal_per_mol": 121.9}
{"bond": "N-H", "radicals_formed": "N#Cc1cc([NH])n[nH]1 + hydrogen atom ([H])", "bond_dissociation_enthalpy_kcal_per_mol": 92.6}
{"bond": "N-H", "radicals_formed": "N#CC1=CC(N)=N[N]1 + hydrogen atom ([H])", "bond_dissociation_enthalpy_kcal_per_mol": 92.4}

## CCCC(C)CCc1ccccc1

{"bond": "C-C", "radicals_formed": "methyl radical ([CH3]) + [CH2]CC(C)CCc1ccccc1", "bond_dissociation_enthalpy_kcal_per_mol": 88.7}
{"bond": "C-C", "radicals_formed": "ethyl radical ([CH2]C) + [CH2]C(C)CCc1ccccc1", "bond_dissociation_enthalpy_kcal_per_mol": 87.9}
{"bond": "C-C", "radicals_formed": "[CH2]CC + C[CH]CCc1ccccc1", "bond_dissociation_enthalpy_kcal_per_mol": 87.1}
{"bond": "C-C", "radicals_formed": "CCC[CH]CCc1ccccc1 + methyl radical ([CH3])", "bond_dissociation_enthalpy_kcal_per_mol": 87.7}
{"bond": "C-C", "radicals_formed": "C[CH]CCC + [CH2]Cc1ccccc1", "bond_dissociation_enthalpy_kcal_per_mol": 87.7}
{"bond": "C-C", "radicals_formed": "[CH2]C(C)CCC + benzyl radical ([CH2]c1ccccc1)", "bond_dissociation_enthalpy_kcal_per_mol": 77.1}
{"bond": "C-C", "radicals_formed": "[CH2]CC(C)CCC + phenyl radical ([c]1ccccc1)", "bond_dissociation_enthalpy_kcal_per_mol": 102.5}
{"bond": "C-H", "radicals_formed": "[CH2]CCC(C)CCc1ccccc1 + hydrogen atom ([H])", "bond_dissociation_enthalpy_kcal_per_mol": 101.6}
{"bond": "C-H", "radicals_formed": "C[CH]CC(C)CCc1ccccc1 + hydrogen atom ([H])", "bond_dissociation_enthalpy_kcal_per_mol": 97.6}
{"bond": "C-H", "radicals_formed": "CC[CH]C(C)CCc1ccccc1 + hydrogen atom ([H])", "bond_dissociation_enthalpy_kcal_per_mol": 98.7}
{"bond": "C-H", "radicals_formed": "CCC[C](C)CCc1ccccc1 + hydrogen atom ([H])", "bond_dissociation_enthalpy_kcal_per_mol": 96.3}
{"bond": "C-H", "radicals_formed": "[CH2]C(CCC)CCc1ccccc1 + hydrogen atom ([H])", "bond_dissociation_enthalpy_kcal_per_mol": 101.0}
{"bond": "C-H", "radicals_formed": "CCCC(C)[CH]Cc1ccccc1 + hydrogen atom ([H])", "bond_dissociation_enthalpy_kcal_per_mol": 99.3}
{"bond": "C-H", "radicals_formed": "CCCC(C)C[CH]c1ccccc1 + hydrogen atom ([H])", "bond_dissociation_enthalpy_kcal_per_mol": 88.5}
{"bond": "C-H", "radicals_formed": "CCCC(C)CCc1[c]cccc1 + hydrogen atom ([H])", "bond_dissociation_enthalpy_kcal_per_mol": 112.4}
{"bond": "C-H", "radicals_formed": "CCCC(C)CCc1c[c]ccc1 + hydrogen atom ([H])", "bond_dissociation_enthalpy_kcal_per_mol": 112.4}
{"bond": "C-H", "radicals_formed": "CCCC(C)CCc1cc[c]cc1 + hydrogen atom ([H])", "bond_dissociation_enthalpy_kcal_per_mol": 112.9}

## CC(=O)ON1CC(Cl)CC1=O

{"bond": "C-C", "radicals_formed": "methyl radical ([CH3]) + O=[C]ON1CC(Cl)CC1=O", "bond_dissociation_enthalpy_kcal_per_mol": 96.8}
{"bond": "C-O", "radicals_formed": "acetyl radical (C[C]=O) + [O]N1CC(Cl)CC1=O", "bond_dissociation_enthalpy_kcal_per_mol": 70.8}
{"bond": "N-O", "radicals_formed": "CC([O])=O + O=C1CC(Cl)C[N]1", "bond_dissociation_enthalpy_kcal_per_mol": 59.6}
{"bond": "C-Cl", "radicals_formed": "CC(=O)ON1C[CH]CC1=O + chlorine atom ([Cl])", "bond_dissociation_enthalpy_kcal_per_mol": 82.2}
{"bond": "C-H", "radicals_formed": "[CH2]C(=O)ON1CC(Cl)CC1=O + hydrogen atom ([H])", "bond_dissociation_enthalpy_kcal_per_mol": 99.1}
{"bond": "C-H", "radicals_formed": "CC(=O)ON1[CH]C(Cl)CC1=O + hydrogen atom ([H])", "bond_dissociation_enthalpy_kcal_per_mol": 93.3}
{"bond": "C-H", "radicals_formed": "CC(=O)ON1C[C](Cl)CC1=O + hydrogen atom ([H])", "bond_dissociation_enthalpy_kcal_per_mol": 96.5}
{"bond": "C-H", "radicals_formed": "CC(=O)ON1CC(Cl)[CH]C1=O + hydrogen atom ([H])", "bond_dissociation_enthalpy_kcal_per_mol": 96.1}